Conformers (calculated, isolated molecules, atoms numbered as in the SMILES, hydrogens last, from a machine-learned potential, ±0.1 kcal/mol):

CC(=O)/C(=C\c1ccc([N+](=O)[O-])cc1)C1CC1:

conformer	shape	energy above the lowest (kcal/mol)
1	C1-C2-C4-C5 69°; C4-C5-C6-C7 -146°; C8-C9-N10-O11 1°; C2-C4-C15-C16 -46°	0.00
2	C1-C2-C4-C5 68°; C4-C5-C6-C7 36°; C8-C9-N10-O11 -1°; C2-C4-C15-C16 88°	0.98
3	C1-C2-C4-C5 69°; C4-C5-C6-C7 34°; C8-C9-N10-O11 -179°; C2-C4-C15-C16 -86°	1.42
4	C1-C2-C4-C5 -138°; C4-C5-C6-C7 -142°; C8-C9-N10-O11 0°; C2-C4-C15-C16 -163°	2.51
5	C1-C2-C4-C5 -142°; C4-C5-C6-C7 -141°; C8-C9-N10-O11 180°; C2-C4-C15-C16 141°	2.67

CC(=O)[C@H]1CCN[C@](N)(C=O)[C@H]1OC(F)(F)F:

conformer	shape	energy above the lowest (kcal/mol)
1	C1-C2-C4-C5 161°; N7-C8-N9-H27 -40°; N7-C8-C10-O11 -127°; C8-C12-O13-C14 -127°; C12-O13-C14-F15 -175°; C2 on C4 equatorial; N9 on C8 equatorial; C10 on C8 axial; O13 on C12 axial	0.00
2	C1-C2-C4-C5 -26°; N7-C8-N9-H27 174°; N7-C8-C10-O11 -123°; C8-C12-O13-C14 -119°; C12-O13-C14-F15 179°; C2 on C4 equatorial; N9 on C8 equatorial; C10 on C8 axial; O13 on C12 axial	1.12
3	C1-C2-C4-C5 -26°; N7-C8-N9-H27 61°; N7-C8-C10-O11 22°; C8-C12-O13-C14 -124°; C12-O13-C14-F15 -57°; C2 on C4 equatorial; N9 on C8 equatorial; C10 on C8 axial; O13 on C12 axial	1.81
4	C1-C2-C4-C5 161°; N7-C8-N9-H27 -57°; N7-C8-C10-O11 21°; C8-C12-O13-C14 -126°; C12-O13-C14-F15 -175°; C2 on C4 equatorial; N9 on C8 equatorial; C10 on C8 axial; O13 on C12 axial	1.95
5	C1-C2-C4-C5 -22°; N7-C8-N9-H27 174°; N7-C8-C10-O11 4°; C8-C12-O13-C14 -121°; C12-O13-C14-F15 -63°; C2 on C4 equatorial; N9 on C8 equatorial; C10 on C8 axial; O13 on C12 axial	2.56

CC(=O)[C@H]1CCN[C@](N)(C=O)[C@@H]1OC(F)(F)F:

conformer	shape	energy above the lowest (kcal/mol)
1	C1-C2-C4-C5 131°; N7-C8-N9-H27 53°; N7-C8-C10-O11 0°; C8-C12-O13-C14 121°; C12-O13-C14-F15 -178°; C2 on C4 equatorial; N9 on C8 equatorial; C10 on C8 axial; O13 on C12 equatorial	0.00
2	C1-C2-C4-C5 177°; N7-C8-N9-H27 55°; N7-C8-C10-O11 -15°; C8-C12-O13-C14 132°; C12-O13-C14-F15 177°; C2 on C4 axial; N9 on C8 axial; C10 on C8 equatorial; O13 on C12 axial	0.49
3	C1-C2-C4-C5 -46°; N7-C8-N9-H27 54°; N7-C8-C10-O11 4°; C8-C12-O13-C14 123°; C12-O13-C14-F15 177°; C2 on C4 equatorial; N9 on C8 equatorial; C10 on C8 axial; O13 on C12 equatorial	1.26
4	C1-C2-C4-C5 165°; N7-C8-N9-H27 -155°; N7-C8-C10-O11 147°; C8-C12-O13-C14 136°; C12-O13-C14-F15 -63°	2.72

CC(=O)[C@H]1CCN[C@@](N)(C=O)[C@@H]1OC(F)(F)F:

conformer	shape	energy above the lowest (kcal/mol)
1	C1-C2-C4-C5 130°; N7-C8-N9-H27 -166°; N7-C8-C10-O11 -108°; C8-C12-O13-C14 115°; C12-O13-C14-F15 63°; C2 on C4 equatorial; N9 on C8 axial; C10 on C8 equatorial; O13 on C12 equatorial	0.00
2	C1-C2-C4-C5 124°; N7-C8-N9-H27 175°; N7-C8-C10-O11 -125°; C8-C12-O13-C14 117°; C12-O13-C14-F15 -53°; C2 on C4 equatorial; N9 on C8 axial; C10 on C8 equatorial; O13 on C12 equatorial	1.48
3	C1-C2-C4-C5 100°; N7-C8-N9-H27 59°; N7-C8-C10-O11 59°; C8-C12-O13-C14 93°; C12-O13-C14-F15 -73°; C2 on C4 equatorial; N9 on C8 axial; C10 on C8 equatorial; O13 on C12 equatorial	1.59
4	C1-C2-C4-C5 129°; N7-C8-N9-H27 4°; N7-C8-C10-O11 33°; C8-C12-O13-C14 114°; C12-O13-C14-F15 -57°; C2 on C4 equatorial; N9 on C8 axial; C10 on C8 equatorial; O13 on C12 equatorial	3.69
5	C1-C2-C4-C5 65°; N7-C8-N9-H27 -66°; N7-C8-C10-O11 -1°; C8-C12-O13-C14 138°; C12-O13-C14-F15 175°; hydrogen bond N7-H···O11 2.18 Å	4.97

CS[C@H](COc1ccccc1)OC(C)=O:

conformer	shape	energy above the lowest (kcal/mol)
1	C1-S2-C3-C4 -174°; S2-C3-C4-O5 173°; C3-C4-O5-C6 178°; C4-O5-C6-C7 -178°; S2-C3-O12-C13 -110°	0.00
2	C1-S2-C3-C4 -175°; S2-C3-C4-O5 172°; C3-C4-O5-C6 -78°; C4-O5-C6-C7 178°; S2-C3-O12-C13 -109°	0.37
3	C1-S2-C3-C4 50°; S2-C3-C4-O5 54°; C3-C4-O5-C6 75°; C4-O5-C6-C7 5°; S2-C3-O12-C13 -149°	0.60
4	C1-S2-C3-C4 67°; S2-C3-C4-O5 -68°; C3-C4-O5-C6 -179°; C4-O5-C6-C7 176°; S2-C3-O12-C13 -149°	1.40
5	C1-S2-C3-C4 -174°; S2-C3-C4-O5 68°; C3-C4-O5-C6 180°; C4-O5-C6-C7 -1°; S2-C3-O12-C13 -150°	1.64

Nc1ccc([C@H]2O[C@H]2Cc2ccccc2)cc1:

conformer	shape	energy above the lowest (kcal/mol)
1	H18-N1-C2-C3 -156°; C4-C5-C6-O7 179°; O7-C8-C9-C10 160°; C8-C9-C10-C11 -96°	0.00
2	H18-N1-C2-C3 -156°; C4-C5-C6-O7 178°; O7-C8-C9-C10 158°; C8-C9-C10-C11 -98°	0.02
3	H18-N1-C2-C3 156°; C4-C5-C6-O7 179°; O7-C8-C9-C10 164°; C8-C9-C10-C11 87°	0.09
4	H18-N1-C2-C3 -27°; C4-C5-C6-O7 175°; O7-C8-C9-C10 167°; C8-C9-C10-C11 96°	0.10
5	H18-N1-C2-C3 27°; C4-C5-C6-O7 179°; O7-C8-C9-C10 160°; C8-C9-C10-C11 -94°	0.10